Isomers of C7H15N, calculated (gas phase, 298.15 K, ±0.8 kJ/mol)

| isomer | ΔH relative to the lowest isomer listed (kJ/mol) |
| --- | --- |
| C[C@@H]1N[C@H]1C(C)(C)C | 0.0 |
| C[C@@H]1N[C@@H]1C(C)(C)C | 14.6 |